## Calculated bond dissociation enthalpies (isolated molecules, 298.15 K, some bonds left out, ±0.6 kcal/mol)

### FC1OCCC2CCOCC21

bond,radicals formed,bond dissociation enthalpy (kcal/mol)
C-F,[F] + [CH]1OCCC2CCOCC12,118.1
C-H,F[C]1OCCC2CCOCC12 + [H],98.8
C-H,FC1O[CH]CC2CCOCC21 + [H],98.9
C-H,FC1OC[CH]C2CCOCC21 + [H],102.0
C-H,FC1OCC[C]2CCOCC21 + [H],99.6
C-H,FC1OCCC2[CH]COCC21 + [H],101.3
C-H,FC1OCCC2C[CH]OCC21 + [H],96.3
C-H,FC1OCCC2CCO[CH]C21 + [H],98.6
C-H,FC1OCCC2CCOC[C]21 + [H],99.2

### CS(=O)(=O)CC(=O)C=CCc1ccccc1

bond,radicals formed,bond dissociation enthalpy (kcal/mol)
C-S,[CH3] + O=C(C=CCc1ccccc1)C[S](=O)=O,74.2
C-S,C[S](=O)=O + [CH2]C(=O)C=CCc1ccccc1,65.1
C-C,[CH2]S(C)(=O)=O + O=[C]C=CCc1ccccc1,85.5
C-C,CS(=O)(=O)C[C]=O + [CH]=CCc1ccccc1,101.0
C-C,[CH]=CC(=O)CS(C)(=O)=O + [CH2]c1ccccc1,90.6
C-C,[CH2]C=CC(=O)CS(C)(=O)=O + [c]1ccccc1,85.6
C-H,[CH2]S(=O)(=O)CC(=O)C=CCc1ccccc1 + [H],104.5
C-H,CS(=O)(=O)[CH]C(=O)C=CCc1ccccc1 + [H],99.9
C-H,CS(=O)(=O)CC(=O)[C]=CCc1ccccc1 + [H],107.1
C-H,CS(=O)(=O)CC(=O)C=[C]Cc1ccccc1 + [H],107.3
C-H,CS(=O)(=O)CC(=O)C=C[CH]c1ccccc1 + [H],78.0
C-H,CS(=O)(=O)CC(=O)C=CCc1[c]cccc1 + [H],112.7
C-H,CS(=O)(=O)CC(=O)C=CCc1c[c]ccc1 + [H],112.7
C-H,CS(=O)(=O)CC(=O)C=CCc1cc[c]cc1 + [H],113.0

### CC(=O)OC1CCN(C(=O)O)C(=O)C1

bond,radicals formed,bond dissociation enthalpy (kcal/mol)
C-C,[CH3] + O=[C]OC1CCN(C(=O)O)C(=O)C1,96.1
C-O,C[C]=O + [O]C1CCN(C(=O)O)C(=O)C1,102.2
C-O,CC([O])=O + O=C(O)N1CC[CH]CC1=O,88.7
C-N,CC(=O)OC1CC[N]C(=O)C1 + O=[C]O,104.8
C-O,CC(=O)OC1CCN([C]=O)C(=O)C1 + [OH],113.3
C-H,[CH2]C(=O)OC1CCN(C(=O)O)C(=O)C1 + [H],99.3
C-H,CC(=O)O[C]1CCN(C(=O)O)C(=O)C1 + [H],99.4
C-H,CC(=O)OC1[CH]CN(C(=O)O)C(=O)C1 + [H],100.5
C-H,CC(=O)OC1C[CH]N(C(=O)O)C(=O)C1 + [H],94.8
O-H,CC(=O)OC1CCN(C([O])=O)C(=O)C1 + [H],112.8
C-H,CC(=O)OC1[CH]C(=O)N(C(=O)O)CC1 + [H],94.7

### O=C(O)c1cccc(S(=O)(=O)c2nnno2)c1

bond,radicals formed,bond dissociation enthalpy (kcal/mol)
C-O,O=[C]c1cccc(S(=O)(=O)c2nnno2)c1 + [OH],110.6
C-C,O=[C]O + O=S(=O)(c1c[c]ccc1)c1nnno1,106.4
C-S,O=C(O)c1c[c]ccc1 + O=[S](=O)c1nnno1,86.7
O-H,[O]C(=O)c1cccc(S(=O)(=O)c2nnno2)c1 + [H],111.1
C-H,O=C(O)c1[c]ccc(S(=O)(=O)c2nnno2)c1 + [H],114.8
C-H,O=C(O)c1c[c]cc(S(=O)(=O)c2nnno2)c1 + [H],114.2
C-H,O=C(O)c1cc[c]c(S(=O)(=O)c2nnno2)c1 + [H],115.5
C-H,O=C(O)c1[c]c(S(=O)(=O)c2nnno2)ccc1 + [H],116.4

### C=C(OC)C1CCCCC1N=C(C(C)=O)c1nnsn1

bond,radicals formed,bond dissociation enthalpy (kcal/mol)
C-O,C=[C]C1CCCCC1N=C(C(C)=O)c1nnsn1 + C[O],101.8
C-O,C=C([O])C1CCCCC1N=C(C(C)=O)c1nnsn1 + [CH3],65.3
C-C,C=[C]OC + CC(=O)C(=NC1[CH]CCCC1)c1nnsn1,104.6
C-N,C=C(OC)C1[CH]CCCC1 + CC(=O)C(=[N])c1nnsn1,82.0
C-C,C=C(OC)C1CCCCC1N=[C]c1nnsn1 + C[C]=O,80.5
C-C,C=C(OC)C1CCCCC1N=C([C]=O)c1nnsn1 + [CH3],86.1
C-C,C=C(OC)C1CCCCC1N=[C]C(C)=O + [c]1nnsn1,103.4
C-H,[CH]=C(OC)C1CCCCC1N=C(C(C)=O)c1nnsn1 + [H],114.0
C-H,[CH2]OC(=C)C1CCCCC1N=C(C(C)=O)c1nnsn1 + [H],98.0
C-H,C=C(OC)[C]1CCCCC1N=C(C(C)=O)c1nnsn1 + [H],89.5
C-H,C=C(OC)C1[CH]CCCC1N=C(C(C)=O)c1nnsn1 + [H],98.7
C-H,C=C(OC)C1C[CH]CCC1N=C(C(C)=O)c1nnsn1 + [H],99.1
C-H,C=C(OC)C1CC[CH]CC1N=C(C(C)=O)c1nnsn1 + [H],99.4
C-H,C=C(OC)C1CCC[CH]C1N=C(C(C)=O)c1nnsn1 + [H],100.1
C-H,C=C(OC)C1CCCC[C]1N=C(C(C)=O)c1nnsn1 + [H],80.3
C-H,[CH2]C(=O)C(=NC1CCCCC1C(=C)OC)c1nnsn1 + [H],100.1

### CC(C)c1cc([N+](=O)[O-])ccn1

bond,radicals formed,bond dissociation enthalpy (kcal/mol)
C-C,[CH3] + C[CH]c1cc([N+](=O)[O-])ccn1,77.0
C-C,C[CH]C + O=[N+]([O-])c1c[c]ncc1,99.6
C-H,[CH2]C(C)c1cc([N+](=O)[O-])ccn1 + [H],102.2
C-H,C[C](C)c1cc([N+](=O)[O-])ccn1 + [H],85.9
C-H,CC(C)c1[c]c([N+](=O)[O-])ccn1 + [H],115.7
C-H,CC(C)c1cc([N+](=O)[O-])[c]cn1 + [H],116.6
C-H,CC(C)c1cc([N+](=O)[O-])c[c]n1 + [H],107.8
C-N,CC(C)c1c[c]ccn1 + O=[N+][O-],70.8